Reaction thermochemistry (calculated, isolated molecules, 298.15 K, ±0.6 kcal/mol)

reaction: type, reaction enthalpy (kcal/mol), Gibbs energy of reaction (kcal/mol)
ClC(CCBr)c1ccco1 + Cl (hydrogen chloride) = BrCCCc1ccco1 + ClCl (chlorine): reverse of the chlorination of a saturated carbon, 28.3, 27.7
ClC(Br)CCc1ccco1 + Cl (hydrogen chloride) = BrCCCc1ccco1 + ClCl (chlorine): reverse of the chlorination of a saturated carbon, 26.7, 26.0
Clc1ccoc1CCCBr + Cl (hydrogen chloride) = BrCCCc1ccco1 + ClCl (chlorine): reverse of the chlorination of the aromatic ring, 26.4, 25.6
Clc1coc(CCCBr)c1 + Cl (hydrogen chloride) = BrCCCc1ccco1 + ClCl (chlorine): reverse of the chlorination of the aromatic ring, 26.1, 25.5
ClCCCc1ccco1 + Br (hydrogen bromide) = BrCCCc1ccco1 + Cl (hydrogen chloride): reverse of the exchange of bromine for chlorine, -2.3, -2.1
NCCCc1ccco1 + Br (hydrogen bromide) = BrCCCc1ccco1 + N (ammonia): reverse of the exchange of bromine for amino, -6.6, -6.9
O=[N+]([O-])c1coc(CCCBr)c1 + O (water) = BrCCCc1ccco1 + O[N+](=O)[O-] (nitric acid): reverse of the nitration of the aromatic ring with nitric acid, 27.3, 25.8
CCBr (bromoethane) + CCc1ccco1 (2-ethylfuran) = BrCCCc1ccco1 + C (methane): reverse of the exchange of groups with methane, -4.0, -1.3
C=CCC=NCOCCl + Cl (hydrogen chloride) = C=CCC=NCOC + ClCl (chlorine): reverse of the chlorination of a saturated carbon, 32.1, 31.2
C=C (ethylene) + CCC=NCOC = C=CCC=NCOC + C (methane): reverse of the exchange of groups with methane, -4.3, -3.8
CCCC=NCOC = C=CCC=NCOC + [H][H] (hydrogen): reverse of the hydrogenation of the C=C bond, 30.3, 21.5
COCN=CCCCCl = C=CCC=NCOC + Cl (hydrogen chloride): reverse of the addition of hydrogen chloride to the C=C bond, 16.4, 4.7
COCN=CCC1CC=CCC1 = C=CCC=NCOC + C=CC=C (1,3-butadiene): reverse of the Diels-Alder reaction with 1,3-butadiene, 39.6, 24.5
COCN=CCC(C)Cl = C=CCC=NCOC + Cl (hydrogen chloride): reverse of the addition of hydrogen chloride to the C=C bond, 18.3, 7.0
COCN=CCCCO = C=CCC=NCOC + O (water): reverse of the addition of water to the C=C bond, 10.2, -2.1
C=CC(Cl)C=NCOC + Cl (hydrogen chloride) = C=CCC=NCOC + ClCl (chlorine): reverse of the chlorination of a saturated carbon, 28.4, 27.6